**Conformers (computed, isolated molecules, atoms numbered as in the SMILES, hydrogens last, machine-learned potential, ±0.4 kJ/mol)**

CCOc1ccncc1[C@@H](O)[C@H]1CCO[C@@H](C(F)(F)F)C1:

conformer  shape                                                                                                                                          ΔE (kJ/mol)
1          C1-C2-O3-C4 -77°; C2-O3-C4-C5 -7°; C8-C9-C10-O11 -31°; C9-C10-O11-H31 -58°; C9-C10-C12-C13 -62°; C10 on C12 equatorial; C17 on C16 equatorial  0.0
2          C1-C2-O3-C4 82°; C2-O3-C4-C5 -1°; C8-C9-C10-O11 -31°; C9-C10-O11-H31 -57°; C9-C10-C12-C13 -59°; C10 on C12 equatorial; C17 on C16 equatorial   3.0
3          C1-C2-O3-C4 78°; C2-O3-C4-C5 4°; C8-C9-C10-O11 -20°; C9-C10-O11-H31 -63°; C9-C10-C12-C13 173°; C10 on C12 equatorial; C17 on C16 equatorial    3.0
4          C1-C2-O3-C4 178°; C2-O3-C4-C5 2°; C8-C9-C10-O11 -19°; C9-C10-O11-H31 71°; C9-C10-C12-C13 171°; C10 on C12 equatorial; C17 on C16 equatorial    4.6
5          C1-C2-O3-C4 81°; C2-O3-C4-C5 0°; C8-C9-C10-O11 -108°; C9-C10-O11-H31 -61°; C9-C10-C12-C13 67°; C10 on C12 equatorial; C17 on C16 equatorial    6.4

CCOc1ccncc1[C@@H](O)[C@H]1CCO[C@H](C(F)(F)F)C1:

conformer  shape                                                                                                                                   ΔE (kJ/mol)
1          C1-C2-O3-C4 76°; C2-O3-C4-C5 10°; C8-C9-C10-O11 126°; C9-C10-O11-H31 54°; C9-C10-C12-C13 61°; C10 on C12 equatorial; C17 on C16 axial   0.0
2          C1-C2-O3-C4 79°; C2-O3-C4-C5 3°; C8-C9-C10-O11 -38°; C9-C10-O11-H31 -56°; C9-C10-C12-C13 60°; C10 on C12 equatorial; C17 on C16 axial   6.3
3          C1-C2-O3-C4 176°; C2-O3-C4-C5 4°; C8-C9-C10-O11 124°; C9-C10-O11-H31 57°; C9-C10-C12-C13 56°                                            7.9
4          C1-C2-O3-C4 -81°; C2-O3-C4-C5 0°; C8-C9-C10-O11 137°; C9-C10-O11-H31 47°; C9-C10-C12-C13 -62°; C10 on C12 equatorial; C17 on C16 axial  10.2

CCOc1ccncc1F:

conformer  shape                                ΔE (kJ/mol)
1          C1-C2-O3-C4 179°; C2-O3-C4-C5 1°     0.0
2          C1-C2-O3-C4 80°; C2-O3-C4-C5 0°      4.6
3          C1-C2-O3-C4 -180°; C2-O3-C4-C5 180°  7.9
4          C1-C2-O3-C4 161°; C2-O3-C4-C5 -155°  7.9
5          C1-C2-O3-C4 -60°; C2-O3-C4-C5 154°   9.4

18
CCOc1ccncc1F conformer 1, 0.0 kJ/mol
C 2.9355 0.4645 0.9287
C 1.7902 0.1231 0.0110
O 0.5913 0.2448 0.7753
C -0.5653 -0.0058 0.1416
C -0.7141 -0.3857 -1.1880
C -1.9981 -0.6060 -1.6824
N -3.1133 -0.4793 -0.9694
C -2.9679 -0.1131 0.3102
C -1.7401 0.1264 0.8850
F -1.6603 0.4897 2.1689
H 2.9600 -0.2178 1.7752
H 2.8298 1.4795 1.3042
H 3.8782 0.3875 0.3898
H 1.8752 -0.8979 -0.3679
H 1.7463 0.8066 -0.8396
H 0.1382 -0.5127 -1.8366
H -2.1238 -0.9010 -2.7159
H -3.8616 -0.0030 0.9098

18
CCOc1ccncc1F conformer 2, 4.6 kJ/mol
C -0.8529 0.8765 2.2672
C -1.6517 0.2044 1.1719
O -1.2385 0.6256 -0.1294
C -0.1356 0.0648 -0.6514
C 0.6672 -0.9085 -0.0641
C 1.7706 -1.3848 -0.7678
N 2.1264 -0.9758 -1.9825
C 1.3531 -0.0410 -2.5473
C 0.2449 0.4904 -1.9260
F -0.4859 1.4222 -2.5462
H -0.9597 1.9568 2.1989
H 0.2051 0.6318 2.2031
H -1.2216 0.5528 3.2400
H -1.6035 -0.8836 1.2372
H -2.6969 0.4967 1.2269
H 0.4585 -1.2955 0.9206
H 2.4010 -2.1384 -0.3143
H 1.6194 0.3058 -3.5368

18
CCOc1ccncc1F conformer 3, 7.9 kJ/mol
C -0.3044 -1.8580 2.4982
C -0.1859 -0.5600 1.7428
O -0.0760 -0.9079 0.3543
C 0.0519 0.0473 -0.5823
C 0.1558 -0.3897 -1.9049
C 0.2940 0.5266 -2.9303
N 0.3366 1.8519 -2.7488
C 0.2350 2.2737 -1.4924
C 0.0937 1.4287 -0.4029
F 0.0016 1.9933 0.8166
H 0.5767 -2.4756 2.3384
H -1.1815 -2.4119 2.1712
H -0.3986 -1.6551 3.5636
H -1.0635 0.0671 1.8912
H 0.6976 -0.0017 2.0480
H 0.1266 -1.4514 -2.1000
H 0.3752 0.1824 -3.9522
H 0.2652 3.3404 -1.3105

18
CCOc1ccncc1F conformer 4, 7.9 kJ/mol
C 1.0233 1.4451 2.5419
C 0.7333 0.2630 1.6537
O -0.2633 0.6913 0.7100
C -0.4384 -0.0132 -0.4233
C -0.9731 0.6576 -1.5232
C -1.1870 -0.0242 -2.7085
N -0.9065 -1.3196 -2.8880
C -0.4058 -1.9662 -1.8383
C -0.1707 -1.3670 -0.6121
F 0.3002 -2.1322 0.3897
H 1.7607 1.1687 3.2938
H 0.1173 1.7704 3.0489
H 1.4134 2.2764 1.9589
H 1.6237 -0.0542 1.1103
H 0.3563 -0.5818 2.2261
H -1.2047 1.7081 -1.4279
H -1.5983 0.4969 -3.5623
H -0.1805 -3.0190 -1.9498

CCOc1ccnnc1F:

conformer  shape                                 ΔE (kJ/mol)
1          C1-C2-O3-C4 180°; C2-O3-C4-C5 0°      0.0
2          C1-C2-O3-C4 79°; C2-O3-C4-C5 2°       4.7
3          C1-C2-O3-C4 180°; C2-O3-C4-C5 -180°   9.3
4          C1-C2-O3-C4 60°; C2-O3-C4-C5 -153°    10.4
5          C1-C2-O3-C4 -134°; C2-O3-C4-C5 -132°  13.9

17
CCOc1ccnnc1F conformer 1, 0.0 kJ/mol
C -2.6317 1.0072 -0.7746
C -1.4400 0.0976 -0.6309
O -0.4616 0.7950 0.1447
C 0.6818 0.1448 0.3843
C 1.0319 -1.1206 -0.0277
C 2.2966 -1.5888 0.3533
N 3.1672 -0.9061 1.0735
N 2.8227 0.3310 1.4746
C 1.6629 0.8109 1.1479
F 1.3834 2.0349 1.5742
H -3.4015 0.5105 -1.3626
H -3.0430 1.2529 0.2014
H -2.3499 1.9296 -1.2767
H -1.7068 -0.8290 -0.1177
H -1.0107 -0.1537 -1.6033
H 0.3755 -1.7405 -0.6172
H 2.6232 -2.5758 0.0567

17
CCOc1ccnnc1F conformer 2, 4.7 kJ/mol
C 1.4629 -1.8614 0.1591
C 0.8058 -1.2793 -1.0727
O -0.5541 -0.9047 -0.8262
C -0.7725 0.2541 -0.1954
C 0.1524 1.1777 0.2359
C -0.3379 2.3306 0.8627
N -1.6158 2.5914 1.0686
N -2.5185 1.6895 0.6450
C -2.1152 0.6048 0.0586
F -3.0562 -0.2415 -0.3368
H 0.9148 -2.7374 0.4977
H 1.5008 -1.1429 0.9751
H 2.4824 -2.1613 -0.0796
H 1.3536 -0.4210 -1.4652
H 0.7364 -2.0228 -1.8613
H 1.2145 1.0381 0.1121
H 0.3468 3.0860 1.2223

17
CCOc1ccnnc1F conformer 3, 9.3 kJ/mol
C -0.6480 -0.0999 -2.8780
C -0.7306 -0.5564 -1.4451
O 0.1265 0.3224 -0.6929
C 0.2744 0.1834 0.6315
C 1.1143 1.0672 1.2814
C 1.2783 0.9397 2.6556
N 0.6764 0.0144 3.3941
N -0.1338 -0.8417 2.7724
C -0.3227 -0.7632 1.4839
F -1.1586 -1.6784 0.9861
H -1.2834 -0.7292 -3.4984
H -0.9827 0.9309 -2.9707
H 0.3742 -0.1696 -3.2437
H -1.7464 -0.4850 -1.0616
H -0.3841 -1.5818 -1.3321
H 1.6216 1.8351 0.7167
H 1.9245 1.6122 3.2010

17
CCOc1ccnnc1F conformer 4, 10.4 kJ/mol
C -0.4286 -2.2050 0.4698
C -0.4476 -1.1508 1.5515
O 0.4445 -0.0574 1.2549
C 0.2785 0.6737 0.1413
C 1.3811 1.2887 -0.4157
C 1.1967 2.0856 -1.5419
N 0.0219 2.2900 -2.1245
N -1.0490 1.7034 -1.5863
C -0.9276 0.9578 -0.5240
F -2.0704 0.4424 -0.0636
H -1.0370 -3.0526 0.7826
H -0.8397 -1.8285 -0.4649
H 0.5871 -2.5542 0.2941
H -1.4501 -0.7738 1.7316
H -0.0493 -1.5430 2.4827
H 2.3561 1.1422 0.0246
H 2.0336 2.5814 -2.0123

CCOc1ccns1:

conformer  shape                                ΔE (kJ/mol)
1          C1-C2-O3-C4 -179°; C2-O3-C4-C5 0°    0.0
2          C1-C2-O3-C4 -180°; C2-O3-C4-C5 180°  0.3
3          C1-C2-O3-C4 79°; C2-O3-C4-C5 3°      4.1
4          C1-C2-O3-C4 81°; C2-O3-C4-C5 -174°   4.2

15
CCOc1ccns1 conformer 1, 0.0 kJ/mol
C -2.4293 -0.3050 -1.1467
C -1.0112 -0.4708 -0.6678
O -0.6893 0.6761 0.1255
C 0.5527 0.6896 0.6223
C 1.5817 -0.2116 0.5086
C 2.7050 0.2689 1.2272
N 2.5857 1.4241 1.8456
S 1.0632 2.0167 1.5870
H -2.5257 0.5983 -1.7446
H -3.1120 -0.2398 -0.3027
H -2.7131 -1.1594 -1.7588
H -0.8962 -1.3666 -0.0537
H -0.3098 -0.5287 -1.5030
H 1.5493 -1.1386 -0.0381
H 3.6490 -0.2532 1.2991

15
CCOc1ccns1 conformer 2, 0.3 kJ/mol
C 0.7473 2.4417 1.0462
C 0.4432 0.9672 1.0412
O 0.0667 0.6058 -0.2909
C -0.2466 -0.6816 -0.4749
C -0.6412 -1.2408 -1.6632
C -0.8886 -2.6173 -1.4801
N -0.7122 -3.1178 -0.2709
S -0.2228 -1.9079 0.7385
H 1.0423 2.7534 2.0465
H -0.1293 3.0120 0.7479
H 1.5599 2.6643 0.3585
H 1.3166 0.3781 1.3323
H -0.3807 0.7260 1.7174
H -0.7425 -0.6945 -2.5857
H -1.2121 -3.2886 -2.2629

15
CCOc1ccns1 conformer 3, 4.1 kJ/mol
C -0.4825 -0.1520 2.0566
C 0.4678 0.8086 1.3777
O 1.3396 0.1350 0.4611
C 0.8121 -0.1800 -0.7272
C -0.4186 0.0748 -1.2801
C -0.4629 -0.4611 -2.5912
N 0.6106 -1.0779 -3.0364
S 1.7719 -1.0458 -1.8597
H -1.1055 0.3898 2.7671
H 0.0759 -0.9134 2.5967
H -1.1316 -0.6449 1.3363
H -0.0613 1.6014 0.8469
H 1.1378 1.2682 2.0990
H -1.2320 0.5937 -0.8020
H -1.3215 -0.3962 -3.2447

15
CCOc1ccns1 conformer 4, 4.2 kJ/mol
C 1.8236 -1.1203 0.8738
C 0.3764 -1.5418 0.7528
O -0.5169 -0.4362 0.9343
C -0.7153 0.3593 -0.1230
C -1.4446 1.5205 -0.1062
C -1.4770 2.0832 -1.4003
N -0.8356 1.4473 -2.3622
S -0.1429 0.0874 -1.7304
H 2.0050 -0.6744 1.8493
H 2.0917 -0.3997 0.1039
H 2.4681 -1.9917 0.7640
H 0.1690 -2.0143 -0.2107
H 0.1060 -2.2435 1.5371
H -1.9183 1.9242 0.7727
H -1.9892 3.0002 -1.6552

CCOc1ccoc1:

conformer  shape                               ΔE (kJ/mol)
1          C1-C2-O3-C4 180°; C2-O3-C4-C5 180°  0.0
2          C1-C2-O3-C4 79°; C2-O3-C4-C5 -179°  5.3
3          C1-C2-O3-C4 180°; C2-O3-C4-C5 0°    7.5
4          C1-C2-O3-C4 69°; C2-O3-C4-C5 25°    10.3

16
CCOc1ccoc1 conformer 1, 0.0 kJ/mol
C 2.3862 -1.4735 0.0401
C 0.9688 -1.0784 -0.2844
O 0.6931 0.1482 0.3801
C -0.5537 0.6193 0.1676
C -1.0363 1.8337 0.7494
C -2.3078 1.9652 0.3041
O -2.6552 0.9362 -0.5040
C -1.5671 0.1084 -0.5838
H 2.6388 -2.4032 -0.4669
H 3.0789 -0.7006 -0.2858
H 2.5060 -1.6178 1.1116
H 0.2566 -1.8363 0.0554
H 0.8320 -0.9403 -1.3611
H -0.4980 2.4963 1.4022
H -3.0643 2.7094 0.4690
H -1.6780 -0.7665 -1.1936

16
CCOc1ccoc1 conformer 2, 5.3 kJ/mol
C -0.8022 0.9924 1.9115
C 0.5728 0.4354 1.6072
O 0.5087 -0.7652 0.8425
C 0.2938 -0.5934 -0.4798
C 0.1757 -1.6942 -1.3859
C -0.0076 -1.1399 -2.6071
O -0.0169 0.2116 -2.5366
C 0.1689 0.5423 -1.2205
H -0.7105 1.8994 2.5084
H -1.3839 0.2655 2.4744
H -1.3436 1.2346 0.9997
H 1.1952 1.1638 1.0809
H 1.0843 0.1568 2.5253
H 0.2294 -2.7391 -1.1405
H -0.1398 -1.5604 -3.5864
H 0.1759 1.5904 -0.9931

16
CCOc1ccoc1 conformer 3, 7.5 kJ/mol
C 1.2389 -2.2570 -1.0615
C 0.4829 -1.3238 -0.1511
O 0.4373 -0.0518 -0.7846
C -0.2205 0.9094 -0.0945
C -0.8689 0.8195 1.1809
C -1.3713 2.0584 1.4157
O -1.0893 2.9009 0.3987
C -0.3813 2.1881 -0.5263
H 1.2972 -3.2478 -0.6141
H 2.2491 -1.8895 -1.2275
H 0.7368 -2.3377 -2.0231
H -0.5357 -1.6828 0.0203
H 0.9811 -1.2313 0.8178
H -0.9532 -0.0339 1.8282
H -1.9327 2.4718 2.2324
H -0.0704 2.7077 -1.4113

16
CCOc1ccoc1 conformer 4, 10.3 kJ/mol
C 1.9833 0.3768 -0.7451
C 0.6937 0.5657 -1.5146
O -0.2387 -0.4851 -1.2756
C -0.7760 -0.5154 -0.0313
C -0.9365 0.5550 0.9112
C -1.5864 0.0074 1.9684
O -1.8435 -1.3025 1.7606
C -1.3348 -1.6174 0.5328
H 2.6794 1.1798 -0.9854
H 2.4436 -0.5733 -1.0091
H 1.8055 0.3877 0.3289
H 0.2310 1.5279 -1.2835
H 0.8737 0.5322 -2.5860
H -0.6167 1.5775 0.8251
H -1.9195 0.4122 2.9058
H -1.4579 -2.6286 0.1977